# Conformers, computed (gas phase, atoms numbered as in the SMILES, hydrogens last, ±0.4 kJ/mol)

## O/N=C/[C@H]1CCC[C@H](/C=N/O)CC1

conformer: shape | relative energy (kJ/mol)
1: H14-O1-N2-C3 -180°; N2-C3-C4-C5 116°; C7-C8-C9-N10 -119°; C9-N10-O11-H25 180° | 0.00
2: H14-O1-N2-C3 180°; N2-C3-C4-C5 115°; C7-C8-C9-N10 121°; C9-N10-O11-H25 180° | 0.21
3: H14-O1-N2-C3 -180°; N2-C3-C4-C5 -5°; C7-C8-C9-N10 122°; C9-N10-O11-H25 180° | 1.57
4: H14-O1-N2-C3 -180°; N2-C3-C4-C5 113°; C7-C8-C9-N10 -6°; C9-N10-O11-H25 180° | 1.67
5: H14-O1-N2-C3 180°; N2-C3-C4-C5 -4°; C7-C8-C9-N10 -6°; C9-N10-O11-H25 -180° | 3.80

## O/N=C/[C@H]1CCC[C@@H](/C=N/O)CC1

1: H14-O1-N2-C3 180°; N2-C3-C4-C5 115°; C7-C8-C9-N10 9°; C9-N10-O11-H25 179° | 0.00
2: H14-O1-N2-C3 180°; N2-C3-C4-C5 116°; C7-C8-C9-N10 -113°; C9-N10-O11-H25 180° | 0.37
3: H14-O1-N2-C3 180°; N2-C3-C4-C5 -126°; C7-C8-C9-N10 -115°; C9-N10-O11-H25 180° | 0.38
4: H14-O1-N2-C3 180°; N2-C3-C4-C5 121°; C7-C8-C9-N10 -117°; C9-N10-O11-H25 -180° | 1.65
5: H14-O1-N2-C3 180°; N2-C3-C4-C5 -4°; C7-C8-C9-N10 -117°; C9-N10-O11-H25 180° | 3.98

## O/N=C\[C@H]1CCC[C@H](/C=N/O)CC1

1: H14-O1-N2-C3 -178°; N2-C3-C4-C5 152°; C7-C8-C9-N10 117°; C9-N10-O11-H25 -180° | 0.00
2: H14-O1-N2-C3 178°; N2-C3-C4-C5 83°; C7-C8-C9-N10 -121°; C9-N10-O11-H25 179° | 0.03
3: H14-O1-N2-C3 -179°; N2-C3-C4-C5 152°; C7-C8-C9-N10 -124°; C9-N10-O11-H25 179° | 1.56
4: H14-O1-N2-C3 -178°; N2-C3-C4-C5 155°; C7-C8-C9-N10 -128°; C9-N10-O11-H25 179° | 4.51
5: H14-O1-N2-C3 -178°; N2-C3-C4-C5 168°; C7-C8-C9-N10 -3°; C9-N10-O11-H25 180° | 4.59

## CN(C)C(F)(F)COC(=O)c1c(OC(F)(F)F)ccc(Cl)c1N

1: C1-N2-C4-F5 -55°; N2-C4-C7-O8 63°; C4-C7-O8-C9 -102°; C7-O8-C9-O10 -4°; O8-C9-C11-C12 27°; hydrogen bond N23-H···O10 1.93 Å | 0.00
2: C1-N2-C4-F5 -67°; N2-C4-C7-O8 173°; C4-C7-O8-C9 -178°; C7-O8-C9-O10 -4°; O8-C9-C11-C12 -30°; hydrogen bond N23-H···O10 1.94 Å | 5.93
3: C1-N2-C4-F5 -58°; N2-C4-C7-O8 171°; C4-C7-O8-C9 -100°; C7-O8-C9-O10 -1°; O8-C9-C11-C12 31°; hydrogen bond N23-H···O10 1.95 Å | 7.46
4: C1-N2-C4-F5 -166°; N2-C4-C7-O8 -66°; C4-C7-O8-C9 109°; C7-O8-C9-O10 0°; O8-C9-C11-C12 27°; hydrogen bond N23-H···O10 1.92 Å | 9.00

## CC(C)(C)COC(=O)Oc1cc(C=O)cs1

1: C1-C2-C5-O6 60°; C2-C5-O6-C7 -179°; C5-O6-C7-O8 0°; O6-C7-O9-C10 178°; C7-O9-C10-C11 -114° | 0.00
2: C1-C2-C5-O6 61°; C2-C5-O6-C7 -106°; C5-O6-C7-O8 -2°; O6-C7-O9-C10 176°; C7-O9-C10-C11 -113° | 0.91
3: C1-C2-C5-O6 -60°; C2-C5-O6-C7 -107°; C5-O6-C7-O8 -3°; O6-C7-O9-C10 180°; C7-O9-C10-C11 107° | 1.05
4: C1-C2-C5-O6 61°; C2-C5-O6-C7 -178°; C5-O6-C7-O8 0°; O6-C7-O9-C10 -179°; C7-O9-C10-C11 4° | 3.84

## NCCC(=O)OCCCl

1: H10-N1-C2-C3 74°; N1-C2-C3-C4 -66°; C2-C3-C4-O5 -2°; C3-C4-O6-C7 179°; C4-O6-C7-C8 -175° | 0.00
2: H10-N1-C2-C3 -169°; N1-C2-C3-C4 -66°; C2-C3-C4-O5 -3°; C3-C4-O6-C7 180°; C4-O6-C7-C8 -179° | 0.15
3: H10-N1-C2-C3 57°; N1-C2-C3-C4 64°; C2-C3-C4-O5 7°; C3-C4-O6-C7 -178°; C4-O6-C7-C8 77° | 1.58
4: H10-N1-C2-C3 -176°; N1-C2-C3-C4 53°; C2-C3-C4-O5 -125°; C3-C4-O6-C7 -176°; C4-O6-C7-C8 79° | 2.69
5: H10-N1-C2-C3 -170°; N1-C2-C3-C4 -66°; C2-C3-C4-O5 -5°; C3-C4-O6-C7 -176°; C4-O6-C7-C8 115° | 2.91